One bond to hydrogen stretched or pressed, calculated positions (Å) and forces (eV/Å, ±0.009). Atoms in the order of the SMILES, hydrogens last

molecule                      bond    relaxed length (Å)  length (Å)  force on H, away from its neighbour (eV/Å)  energy above the relaxed shape (eV)
COc1ccc(C[C@@H](N)C(=O)O)cc1  C1–H15  1.091               0.960       6.344                                       0.365

COc1ccc(C[C@@H](N)C(=O)O)cc1:

Positions:
C1 -0.418 2.003 -3.870
O2 -1.387 1.379 -3.049
C3 -1.008 1.066 -1.782
C4 -1.968 0.419 -1.004
C5 -1.671 0.062 0.302
C6 -0.422 0.337 0.868
C7 -0.094 -0.107 2.267
C8 0.704 -1.419 2.294
N9 0.113 -2.521 1.533
C10 2.145 -1.185 1.822
O11 2.793 -0.228 2.153
O12 2.630 -2.154 1.046
C13 0.521 0.991 0.078
C14 0.241 1.355 -1.237
H15 -0.146 2.849 -3.507
H16 0.458 1.366 -3.999
H17 -0.897 2.160 -4.831
H18 -2.935 0.212 -1.437
H19 -2.430 -0.428 0.899
H20 0.495 0.650 2.782
H21 -1.017 -0.256 2.829
H22 0.804 -1.743 3.331
H23 -0.413 -2.160 0.745
H24 -0.518 -3.064 2.102
H25 1.886 -2.780 0.936
H26 1.493 1.221 0.492
H27 0.998 1.861 -1.815

Forces:
C1 -1.597 -5.299 -2.382
O2 -0.116 -0.116 0.075
C3 -0.034 0.007 -0.035
C4 0.024 -0.005 0.033
C5 -0.007 0.019 -0.039
C6 0.005 -0.006 0.004
C7 -0.010 -0.015 0.001
C8 -0.013 0.015 0.000
N9 0.018 0.013 -0.019
C10 0.008 -0.009 -0.001
O11 -0.008 -0.008 -0.008
O12 0.002 0.003 0.000
C13 0.022 -0.004 0.015
C14 -0.016 0.001 0.000
H15 1.767 5.582 2.443
H16 -0.030 -0.087 -0.067
H17 -0.013 -0.096 -0.044
H18 -0.005 -0.002 -0.005
H19 -0.005 -0.004 0.011
H20 0.002 0.006 0.008
H21 0.011 0.002 -0.005
H22 0.001 0.001 0.010
H23 0.003 -0.003 0.002
H24 -0.014 -0.009 0.013
H25 0.000 0.003 0.003
H26 -0.007 -0.001 -0.002
H27 0.014 0.013 -0.010